# Geometry (calculated, gas phase, Å, at the energy minimum)

## O=C(O)[C@H]1CCC=C[C@@H]1c1cccs1, C11H12O2S

Rotational constants (GHz): 0.873, 0.532, 0.388

26
O=C(O)[C@H]1CCC=C[C@@H]1c1cccs1 C11H12O2S
C -1.6790 -1.9907 -0.8006
C 0.6221 -1.5485 -1.6672
H 3.2183 1.3822 -1.4523
C -0.1267 -0.5094 0.5022
H -0.7384 -3.0533 -2.3883
C -0.1626 2.6337 2.6091
O 2.3034 1.1300 -1.6321
H 0.5820 -1.0628 1.1254
C 0.3628 1.3826 2.1817
H -2.6146 -2.5336 -0.8537
H 1.2755 0.9414 2.5538
H -1.9305 3.8365 2.0909
O 2.6958 -0.0359 0.2383
C -1.3182 2.9605 1.9611
C -0.7817 -2.0336 -2.0019
C -1.3769 -1.3307 0.3191
C 0.5518 -0.2542 -0.8491
C -0.4021 0.7806 1.2211
H -1.2104 -1.4235 -2.8025
S -1.7740 1.7518 0.8359
H -2.0592 -1.3586 1.1598
H 1.1986 -1.3856 -2.5781
H 0.2935 3.2575 3.3618
C 1.9460 0.2779 -0.6505
H -0.0201 0.4879 -1.4102
H 1.1447 -2.3022 -1.0739

## COP(=O)(CC(C)C)OC, C6H15O3P

Rotational constants (GHz): 1.630, 0.749, 0.661

25
COP(=O)(CC(C)C)OC C6H15O3P
H -1.2439 2.1479 3.0617
H -1.8879 2.3224 0.0681
H -0.2322 2.3357 -0.5390
H 3.1546 -0.1863 -1.2801
H -0.6966 -1.0004 1.2680
H 3.7914 -0.9008 0.2233
O 0.5834 0.3790 -1.8345
H -1.6686 -2.0629 -2.2153
C -1.3813 1.2073 2.5292
H -1.7184 -0.1957 0.0830
H -0.2443 -1.5904 -3.1701
H 3.0332 -1.9427 -1.0022
H -1.1334 0.3916 3.2087
H -2.4381 1.1213 2.2693
O 1.7689 -0.7705 0.1520
C -0.7313 -0.1744 0.5550
C -0.6095 -2.2498 -2.3874
C -0.5203 1.1656 1.2721
H -0.6638 3.2863 0.8931
P 0.4660 -0.5595 -0.7165
H -0.4666 -3.2885 -2.6668
O 0.1324 -2.0455 -1.1794
H 0.5289 1.2235 1.5733
C 3.0145 -0.9619 -0.5308
C -0.8370 2.3487 0.3652

## CC(C)CNC(=O)c1cccc([N+](=O)[O-])c1, C11H14N2O3

Rotational constants (GHz): 1.079, 0.236, 0.207

30
CC(C)CNC(=O)c1cccc([N+](=O)[O-])c1 C11H14N2O3
O 0.7436 -0.3398 1.9879
H -3.8567 -1.7673 2.4303
O -4.1090 -3.5401 -1.9750
N -3.0154 -2.9998 -1.9166
C -1.3932 -1.7616 -0.5545
O -2.2084 -2.9549 -2.8340
H 3.4278 3.7071 0.6811
H 2.7521 0.4711 -1.1038
H 2.8195 0.0764 0.6175
H 0.3385 2.4084 -1.0227
C -3.5464 -2.3672 0.3988
H 4.0339 2.1311 1.1898
C 2.2352 0.5831 -0.1488
H 1.8696 2.7852 -1.8243
H 0.4820 -0.1182 -1.1304
C -1.9236 -1.1710 1.7197
H 1.2186 3.8696 -0.5972
H -4.5052 -2.8439 0.2722
H 1.5537 2.1204 1.1437
C 1.3358 2.8220 -0.8717
N 0.9633 -0.1093 -0.2506
H 4.0765 2.5884 -0.5154
C -2.6427 -2.3534 -0.6507
C 0.2985 -0.5001 0.8628
C -1.0334 -1.1570 0.6460
H -1.6098 -0.7136 2.6467
H -0.7269 -1.8186 -1.4015
C 2.1036 2.0632 0.2017
C -3.1723 -1.7657 1.5949
C 3.4910 2.6558 0.4041

## CN(C)c1c[nH]c2cc(NN)ccc12, C10H14N4

Rotational constants (GHz): 1.830, 0.377, 0.323

28
CN(C)c1c[nH]c2cc(NN)ccc12 C10H14N4
N 3.4644 -2.0068 0.8677
H 4.6218 -0.4278 0.4508
C -1.3169 0.5615 -0.5640
C 1.1293 -1.6471 1.3429
H -0.9516 -1.3374 1.6888
H -1.3070 1.8686 -2.3621
C -0.8177 1.2228 -1.6560
H -3.5207 0.7596 -1.9646
H -4.5799 1.0957 -0.5874
H -3.7663 0.9035 1.6337
C -3.5709 1.2152 -0.9776
C -2.7579 1.0856 1.2652
N 4.6866 -1.4423 0.4491
C 0.9099 0.0791 -0.7834
C -0.0972 -1.0784 1.0793
H -3.3667 2.2925 -1.0748
H -2.5611 2.1663 1.2959
C -0.2243 -0.1828 0.0069
N 0.5314 0.9246 -1.7887
H 3.5239 -2.2537 1.8417
C 2.2653 -1.3514 0.5523
H 4.8622 -1.7366 -0.5018
H 1.2364 -2.3466 2.1619
H -2.0510 0.5925 1.9257
N -2.6395 0.5550 -0.0871
C 2.1639 -0.4862 -0.5251
H 3.0129 -0.2707 -1.1580
H 1.1207 1.2453 -2.5313